**Reaction thermochemistry, calculated (isolated molecules, 298.15 K, ±0.8 kcal/mol)**

reaction	ΔH (kcal/mol)	ΔG (kcal/mol)
c1ccc(OCOCOCc2cccs2)cc1 + methane, C → COCOCOc1ccccc1 + 2-methylthiophene, Cc1cccs1	4.3	0.3
c1ccc(OCOCOCc2cccs2)cc1 + chlorine, ClCl → Clc1cccc(OCOCOCc2cccs2)c1 + hydrogen chloride, Cl	-28.6	-28.6
N#Cc1ccc(-c2cccnc2Cl)cc1 + nitric acid, O[N+](=O)[O-] → N#Cc1ccc(-c2ccc([N+](=O)[O-])nc2Cl)cc1 + water, O	-26.6	-25.0
N#Cc1ccc(-c2cccnc2Cl)cc1 + water, O → NC(=O)c1ccc(-c2cccnc2Cl)cc1	-17.9	-6.4
NCc1cccc(C=CC[N+](=O)[O-])c1 + 3 hydrogen, [H][H] → NCC=Cc1cccc(CN)c1 + 2 water, O	-103.3	-100.3
NCc1cccc(C=CC[N+](=O)[O-])c1 + hydrogen chloride, Cl → NCc1cccc(CC(Cl)C[N+](=O)[O-])c1	-13.3	-1.2
C#Cc1cccc(CCNC(C)=O)c1 + nitric acid, O[N+](=O)[O-] → C#Cc1cccc(CCNC(C)=O)c1[N+](=O)[O-] + water, O	-25.5	-24.1
C#Cc1cccc(CCNC(C)=O)c1 + chlorine, ClCl → C#Cc1cc(Cl)cc(CCNC(C)=O)c1 + hydrogen chloride, Cl	-29.0	-28.4
[SiH3]C1C=CC=C1 + chlorine, ClCl → [SiH3]C1(Cl)C=CC=C1 + hydrogen chloride, Cl	-25.0	-24.6
[SiH3]C1C=CC=C1 + hydrogen bromide, Br → [SiH3]C1C=CC(Br)C1	-8.8	1.4
C=CCCCC(F)Cl + water, O → C=CCCCC(O)F + hydrogen chloride, Cl	-2.9	-2.7
C=CCCCC(F)Cl + bromine, BrBr → FC(Cl)CCCC(Br)CBr	-29.7	-18.1
NCNC(=O)C(N)C=O + hydrogen peroxide, OO → NCNC(=O)C(N)C(=O)O + water, O	-89.5	-87.4
NCNC(=O)C(N)C=O + hydrogen, [H][H] → NCNC(=O)C(N)CO	-18.5	-9.5
COc1ccc(C)o1 + chlorine, ClCl → COc1ccc(CCl)o1 + hydrogen chloride, Cl	-26.3	-26.0
COc1ccc(C)o1 + nitric acid, O[N+](=O)[O-] → COc1oc(C)cc1[N+](=O)[O-] + water, O	-27.0	-26.1
C[Si](C)(C)OC=CC=O + bromine, BrBr → C[Si](C)(C)OC(Br)C(Br)C=O	-20.7	-9.0
C[Si](C)(C)OC=CC=O + hydrogen, [H][H] → C[Si](C)(C)OCCC=O	-20.9	-12.2
CS(=O)(=O)CC=Cc1cccc(C=O)c1 + chlorine, ClCl → O=Cc1cccc(C=CCS(=O)(=O)CCl)c1 + hydrogen chloride, Cl	-23.3	-22.3
CS(=O)(=O)CC=Cc1cccc(C=O)c1 + chlorine, ClCl → CS(=O)(=O)CC=Cc1ccc(Cl)c(C=O)c1 + hydrogen chloride, Cl	-27.2	-26.6
NNC(=S)NCc1ccccc1 + chlorine, ClCl → NNC(=S)NC(Cl)c1ccccc1 + hydrogen chloride, Cl	-30.1	-29.6
NNC(=S)NCc1ccccc1 + nitric acid, O[N+](=O)[O-] → NNC(=S)NCc1ccc([N+](=O)[O-])cc1 + water, O	-31.5	-29.6